Reaction thermochemistry (calculated, isolated molecules, 298.15 K, machine-learned potential, ±0.03 eV):

reaction: ΔH (eV)
CCC1CCN(O)CC1 + chlorine (ClCl) = CCC1(Cl)CCN(O)CC1 + hydrogen chloride (Cl): -1.450
CCC1CCN(O)CC1 + methane (C) = ethane (CC) + CC1CCN(O)CC1: 0.095
CCC1CCN(O)CC1 + chlorine (ClCl) = CCC1CCN(O)CC1Cl + hydrogen chloride (Cl): -1.339